# Conformers, computed (gas phase, atoms numbered as in the SMILES, hydrogens last, from a machine-learned potential, ±0.1 kcal/mol)

## CC(C)(C)[C@H]1C[C@H](Br)C[C@H]2NCCC[C@H]2C1

| conformer | shape | energy above the lowest (kcal/mol) |
| --- | --- | --- |
| 1 | C1-C2-C5-C6 -175°; C9 on C10 equatorial; C16 on C15 axial | 0.00 |
| 2 | C1-C2-C5-C6 57°; C9 on C10 axial; C16 on C15 equatorial | 1.64 |
| 3 | C1-C2-C5-C6 49°; C9 on C10 equatorial; C16 on C15 axial | 1.72 |
| 4 | C1-C2-C5-C6 165° | 4.12 |
| 5 | C1-C2-C5-C6 56° | 4.92 |

## CC(C)(C)[C@H]1C[C@H](Br)C[C@@H]2NCCC[C@@H]2C1

| conformer | shape | energy above the lowest (kcal/mol) |
| --- | --- | --- |
| 1 | C1-C2-C5-C6 -74°; C9 on C10 axial; C16 on C15 equatorial | 0.00 |
| 2 | C1-C2-C5-C6 164°; C9 on C10 equatorial; C16 on C15 axial | 0.85 |
| 3 | C1-C2-C5-C6 -177°; C9 on C10 axial; C16 on C15 equatorial | 1.21 |
| 4 | C1-C2-C5-C6 -43°; C9 on C10 equatorial; C16 on C15 axial | 1.80 |
| 5 | C1-C2-C5-C6 67°; C9 on C10 equatorial; C16 on C15 axial | 2.99 |

## CC(C)(C)[C@H]1C[C@@H](Br)C[C@H]2NCCC[C@H]2C1

| conformer | shape | energy above the lowest (kcal/mol) |
| --- | --- | --- |
| 1 | C1-C2-C5-C6 46° | 0.00 |
| 2 | C1-C2-C5-C6 171° | 0.19 |
| 3 | C1-C2-C5-C6 -60° | 3.79 |

## CC(C)(C)[C@H]1C[C@H](C#Cn2cncn2)Nc2ncoc21

| conformer | shape | energy above the lowest (kcal/mol) |
| --- | --- | --- |
| 1 | C1-C2-C5-C6 167° | 0.00 |
| 2 | C1-C2-C5-C6 49° | 0.01 |
| 3 | C1-C2-C5-C6 167° | 0.04 |
| 4 | C1-C2-C5-C6 167° | 0.28 |
| 5 | C1-C2-C5-C6 65° | 1.86 |